Distorted molecules: computed positions (Å) and forces (eV/Å, ±0.009); atoms in the order of the SMILES, hydrogens last

# CC#C/C=C\C(=O)OCc1ccc([N+](=O)[O-])cc1

Energy above the relaxed shape: 3.391 eV

atom x y z Fx Fy Fz
C1 -2.166 0.562 2.246 -4.286 -7.609 7.040
C2 -1.759 1.594 1.632 7.193 13.960 -7.386
C3 -1.213 2.635 1.059 -2.629 -4.247 2.407
C4 -0.739 3.880 0.450 -0.211 -2.851 0.798
C5 0.159 3.967 -0.533 0.616 1.427 -0.789
C6 0.846 2.895 -1.306 0.946 3.100 -2.377
O7 1.568 3.204 -2.270 -1.019 -0.920 1.843
O8 0.556 1.675 -0.972 -1.822 0.857 2.793
C9 1.166 0.681 -1.604 1.597 -2.351 -5.030
C10 0.901 -0.659 -1.020 -0.815 2.058 2.265
C11 0.863 -1.758 -1.725 -0.797 -3.650 -4.593
C12 0.475 -3.028 -1.206 1.945 -0.733 -1.250
C13 0.378 -3.087 0.147 -0.267 -0.085 1.530
N14 0.118 -4.372 0.795 -0.701 -3.402 -4.910
O15 0.063 -5.421 -0.065 0.414 3.379 3.220
O16 -0.166 -4.443 1.945 0.043 -0.009 1.444
C17 0.433 -1.920 0.975 -1.621 -4.495 1.959
C18 0.595 -0.795 0.341 1.122 4.542 -0.223
H19 -3.274 0.773 2.507 1.442 -1.009 -0.070
H20 -2.075 -0.313 1.663 -0.431 -1.186 -0.931
H21 -1.627 0.171 3.234 -0.901 1.446 -1.624
H22 -1.067 4.773 0.898 -0.558 0.929 0.408
H23 0.392 5.029 -0.839 0.064 -1.595 0.078
H24 2.256 0.816 -1.654 -0.157 0.255 0.053
H25 0.824 0.674 -2.752 0.746 -0.073 2.266
H26 0.976 -1.726 -2.847 0.083 0.082 1.314
H27 0.558 -3.982 -1.839 -0.549 1.760 1.134
H28 0.147 -2.030 2.069 0.702 0.281 -1.590
H29 0.593 0.130 0.896 -0.149 0.138 0.221

# N[C@@H]1C[C@H]1/C=C\C=O

Energy above the relaxed shape: 0.243 eV

atom x y z Fx Fy Fz
N1 1.287 0.125 2.256 -0.449 -0.084 1.453
C2 0.002 0.069 1.605 -0.551 0.500 0.112
C3 -0.409 -1.275 1.144 -1.758 -0.661 0.198
C4 0.057 -0.264 0.126 0.508 -0.218 0.247
C5 -0.920 0.327 -0.776 -0.160 -0.358 0.254
C6 -0.773 0.644 -2.062 0.092 0.223 -0.593
C7 0.461 0.457 -2.834 1.088 -1.583 4.027
O8 0.614 0.746 -3.957 0.106 1.049 -3.575
H9 1.182 -0.072 3.276 0.006 -0.036 -1.186
H10 1.627 1.070 2.245 0.251 0.391 -0.245
H11 -0.831 0.753 1.894 0.846 -0.457 -0.105
H12 0.243 -2.099 1.408 -0.043 0.110 -0.225
H13 -1.509 -1.511 1.139 1.342 0.230 0.060
H14 1.054 -0.458 -0.223 0.177 0.154 -0.147
H15 -1.895 0.450 -0.331 -0.264 0.220 0.065
H16 -1.590 1.068 -2.626 -0.136 0.025 0.016
H17 1.349 -0.028 -2.274 -1.056 0.495 -0.357

# CC#CC/C(=N/O)c1ccc(C(F)(F)F)cc1

Energy above the relaxed shape: 0.470 eV

atom x y z Fx Fy Fz
C1 2.016 -2.318 -2.838 0.001 -0.010 -0.006
C2 1.720 -0.928 -2.505 -0.014 0.044 0.012
C3 1.479 0.222 -2.232 0.014 -0.048 -0.021
C4 1.176 1.606 -1.867 0.059 0.155 0.240
C5 1.029 1.780 -0.375 2.812 3.059 1.130
N6 1.876 2.755 0.187 -3.619 -4.462 -3.314
O7 1.605 2.829 1.513 0.568 0.896 1.136
C8 0.035 0.953 0.348 0.319 0.293 0.052
C9 0.363 0.293 1.534 -0.029 0.008 0.023
C10 -0.574 -0.506 2.173 0.035 -0.007 0.015
C11 -1.850 -0.639 1.639 -0.016 -0.028 0.015
C12 -2.854 -1.534 2.302 0.009 0.012 0.003
F13 -2.843 -2.765 1.770 0.000 -0.001 0.001
F14 -2.617 -1.674 3.610 0.005 -0.002 0.002
F15 -4.100 -1.068 2.169 -0.014 0.000 -0.005
C16 -2.189 0.011 0.459 0.000 -0.004 -0.011
C17 -1.244 0.795 -0.187 -0.036 0.017 -0.048
H18 1.385 -2.660 -3.657 0.005 0.001 0.007
H19 3.056 -2.428 -3.139 -0.006 -0.006 0.004
H20 1.838 -2.963 -1.980 0.003 0.001 -0.006
H21 1.966 2.276 -2.205 0.008 0.011 -0.021
H22 0.253 1.917 -2.362 0.011 0.004 -0.023
H23 2.213 3.544 1.713 -0.134 0.071 0.810
H24 1.350 0.408 1.952 0.009 -0.004 0.007
H25 -0.315 -1.017 3.089 -0.005 -0.001 -0.007
H26 -3.183 -0.092 0.051 0.008 -0.002 -0.008
H27 -1.512 1.293 -1.108 0.009 0.001 0.012

# C=CC/C=C/C(=O)OCS

Energy above the relaxed shape: 0.233 eV

atom x y z Fx Fy Fz
C1 -3.008 0.396 2.186 0.097 -0.082 -0.884
C2 -2.704 0.151 0.907 0.162 0.771 1.094
C3 -2.164 1.165 -0.028 -1.063 1.684 -0.016
C4 -0.810 0.922 -0.545 1.506 -0.165 -0.518
C5 0.084 0.034 -0.053 -1.799 0.862 -0.231
C6 1.388 -0.090 -0.628 2.767 0.230 -1.095
O7 1.869 0.520 -1.575 -0.961 -0.411 0.671
O8 2.163 -0.976 0.066 -0.964 -0.331 0.338
C9 3.460 -1.225 -0.435 0.353 1.466 -0.760
S10 3.502 -2.290 -1.904 -0.119 0.661 -0.026
H11 -3.357 -0.374 2.841 -0.163 -0.253 0.221
H12 -2.929 1.393 2.559 0.073 0.453 0.358
H13 -2.786 -0.832 0.543 -0.115 -1.165 -0.491
H14 -2.831 1.295 -0.894 0.061 -0.324 0.037
H15 -2.228 2.205 0.421 0.322 -1.063 -0.184
H16 -0.484 1.522 -1.409 -0.167 -0.241 0.475
H17 -0.186 -0.589 0.766 0.064 -0.384 0.490
H18 3.919 -0.224 -0.652 -0.196 -1.140 0.034
H19 4.007 -1.732 0.338 0.055 -0.180 0.329
H20 3.151 -1.285 -2.739 0.087 -0.387 0.157

# O=[N+]([O-])N1CC[C@@H](O)C1

Energy above the relaxed shape: 0.292 eV

atom x y z Fx Fy Fz
O1 -0.322 1.940 2.217 -0.260 -0.121 0.520
N2 0.595 1.343 1.682 -0.601 -0.055 -1.424
O3 1.755 1.693 1.659 0.728 -0.193 0.229
N4 0.244 0.224 0.940 -0.311 1.118 1.713
C5 -1.182 0.068 0.658 1.579 -1.233 -1.732
C6 -1.049 -1.065 -0.409 -0.416 1.698 -0.522
C7 0.217 -0.727 -1.161 -0.553 2.341 -0.922
O8 -0.143 0.430 -2.024 -0.915 -1.529 1.139
C9 1.139 -0.230 -0.085 1.179 -0.892 0.326
H10 -1.574 0.980 0.243 -0.367 0.246 -0.078
H11 -1.711 -0.285 1.498 -0.593 -0.040 1.004
H12 -0.921 -2.007 0.034 -0.038 -1.291 0.820
H13 -1.899 -1.062 -1.067 -0.293 -0.203 -0.260
H14 0.649 -1.500 -1.767 0.042 -0.491 -0.203
H15 0.630 0.769 -2.439 0.982 0.241 -0.384
H16 1.751 -1.064 0.311 -0.117 0.408 -0.220
H17 1.813 0.561 -0.409 -0.045 -0.001 -0.007

# COC[C@@H]1CC[C@@H](OC(F)(F)F)C1=O

Energy above the relaxed shape: 0.980 eV

atom x y z Fx Fy Fz
C1 -0.851 3.460 0.004 0.012 -0.019 0.004
O2 -0.480 2.119 0.237 -0.047 0.011 0.018
C3 -1.550 1.372 0.775 0.037 -0.009 0.070
C4 -1.111 -0.075 0.836 0.198 0.494 -0.069
C5 0.168 -0.351 1.639 -0.056 0.057 -0.112
C6 0.842 -1.518 0.906 -0.551 -1.484 1.541
C7 0.477 -1.328 -0.491 4.693 5.534 -2.638
O8 0.690 -2.262 -1.461 -0.921 -2.153 -0.718
C9 1.870 -2.418 -2.070 0.347 0.267 0.212
F10 1.812 -3.502 -2.819 -0.082 0.133 0.080
F11 2.188 -1.381 -2.850 -0.120 -0.079 0.088
F12 2.883 -2.559 -1.200 -0.118 -0.001 -0.019
C13 -0.804 -0.594 -0.564 -1.247 -0.994 0.410
O14 -1.549 -0.581 -1.506 -0.052 0.353 -0.288
H15 -1.162 3.948 0.932 0.000 0.004 -0.002
H16 0.019 3.972 -0.395 0.003 0.000 -0.001
H17 -1.669 3.520 -0.719 -0.002 0.000 0.001
H18 -2.432 1.455 0.132 -0.006 -0.001 -0.014
H19 -1.810 1.745 1.773 -0.008 0.011 -0.005
H20 -1.943 -0.675 1.213 0.016 -0.059 -0.070
H21 0.810 0.529 1.604 0.004 -0.030 -0.041
H22 -0.037 -0.580 2.682 0.024 -0.031 -0.022
H23 1.893 -1.635 1.153 -0.038 0.038 -0.315
H24 0.329 -2.459 1.121 0.092 -0.229 0.846
H25 1.279 -0.361 -0.870 -2.177 -1.813 1.041